Electron affinities of radicals, calculated (isolated molecules, 298.15 K, machine-learned potential, ±1.9 kJ/mol)

| radical | anion | electron affinity (kJ/mol) |
| --- | --- | --- |
| [O]B(O)c1cc[nH]n1 | [O-]B(O)c1cc[nH]n1 | 293 |
| OB(O)C1=CC=N[N]1 | OB(O)c1ccn[n-]1 | 324 |
| OB(O)C1=N[N]C=C1 | OB(O)c1cc[n-]n1 | 324 |
| [O]B(O)c1ccn[nH]1 | [O-]B(O)c1ccn[nH]1 | 356 |